**Calculated enthalpies of isomers (gas phase, 298.15 K)**

C12H15NO (±1 kJ/mol)

isomer,relative enthalpy (kJ/mol)
COC[C@@H]1C[C@H]1/C=C\c1ccncc1,0
COC[C@@H]1C[C@@H]1/C=C/c1ccncc1,2
COC[C@@H]1C[C@H]1/C=C/c1ccncc1,3
COC[C@@H]1C[C@@H]1/C=C\c1ccncc1,6

CH6BO2P (±1 kJ/mol)

isomer,relative enthalpy (kJ/mol)
OB(O)CP,0
C[P@@H]B(O)O,7

C13H13NO3 (±1.1 kJ/mol)

isomer,relative enthalpy (kJ/mol)
CO/C=C/C=C/C=C/c1ccc([N+](=O)[O-])cc1,0
CO/C=C/C=C\C=C\c1ccc([N+](=O)[O-])cc1,5
CO/C=C/C=C/C=C\c1ccc([N+](=O)[O-])cc1,10
CO/C=C/C=C\C=C/c1ccc([N+](=O)[O-])cc1,16

C6H12N2O5S (±3 kJ/mol)

isomer,relative enthalpy (kJ/mol)
CC(=O)NCOC(=O)NCS(C)(=O)=O,0
CC(=O)OCNC(=O)NCS(C)(=O)=O,1
COC(=O)CNC(=O)NCS(C)(=O)=O,31
COC(=O)CS(=O)(=O)NCNC(C)=O,37

C14H17Cl (±1 kJ/mol)

isomer,relative enthalpy (kJ/mol)
Clc1ccc([C@@H]2CC[C@H](C3CC3)C2)cc1,0
Clc1ccc([C@@H]2CC[C@@H](C3CC3)C2)cc1,0

C7H16ClN3OS (±1 kJ/mol)

isomer,relative enthalpy (kJ/mol)
CC[C@@]1(O)C[C@H](NN)NC[C@@]1(S)Cl,0
CC[C@@]1(O)C[C@@H](NN)NC[C@]1(S)Cl,1
CC[C@@]1(O)C[C@H](NN)NC[C@]1(S)Cl,8
CC[C@@]1(O)C[C@@H](NN)NC[C@@]1(S)Cl,10

C14H22BrNO3 (±1.2 kJ/mol)

isomer,relative enthalpy (kJ/mol)
C#C[C@@H]1CN[C@H]([C@@](C)(Br)CC(=O)OC)CCC[C@@H]1O,0
C#C[C@@H]1CN[C@@H]([C@](C)(Br)CC(=O)OC)CCC[C@H]1O,3
C#C[C@@H]1CN[C@@H]([C@](C)(Br)CC(=O)OC)CCC[C@@H]1O,4
C#C[C@@H]1CN[C@H]([C@@](C)(Br)CC(=O)OC)CCC[C@H]1O,11

C11H13F3O4 (±3 kJ/mol)

isomer,relative enthalpy (kJ/mol)
COc1ccc(C[C@@H](O)[C@@H](O)OC(F)(F)F)cc1,0
COC(COC(F)(F)F)(OC)Oc1ccccc1,73